Heats of reaction (calculated, isolated molecules, 298.15 K, ±0.6 kcal/mol)

{"reaction": "CC#CCCC(=O)O + [H][H] (hydrogen) = CC=CCCC(=O)O", "type": "hydrogenation of the C#C bond to C=C", "heat_of_reaction_kcal_per_mol": -38.6}
{"reaction": "CC(=O)c1c[nH]cn1 + C#N (hydrogen cyanide) = CC(O)(C#N)c1c[nH]cn1", "type": "addition of hydrogen cyanide to the carbonyl group", "heat_of_reaction_kcal_per_mol": -7.6}
{"reaction": "O=CCSC[N+](=O)[O-] + C (methane) = C=O (formaldehyde) + CCSC[N+](=O)[O-]", "type": "exchange of groups with methane", "heat_of_reaction_kcal_per_mol": 9.2}
{"reaction": "C=CCP(C)(C)=O + ClCl (chlorine) = C=CC(Cl)P(C)(C)=O + Cl (hydrogen chloride)", "type": "chlorination of a saturated carbon", "heat_of_reaction_kcal_per_mol": -27.6}
{"reaction": "NC(=O)CN=CCBr + N (ammonia) = NCC=NCC(N)=O + Br (hydrogen bromide)", "type": "exchange of bromine for amino", "heat_of_reaction_kcal_per_mol": 3.6}
{"reaction": "FCC(Cl)Cl + C (methane) = CCF + ClCCl (dichloromethane)", "type": "exchange of groups with methane", "heat_of_reaction_kcal_per_mol": 3.4}